Computed reaction thermochemistry (gas phase, 298.15 K, machine-learned potential, ±0.03 eV)

| reaction | type | heat of reaction (eV) | Gibbs energy of reaction (eV) | log10 K |
| --- | --- | --- | --- | --- |
| c1cnc2oncc2c1 + O[N+](=O)[O-] -> O=[N+]([O-])c1ccnc2oncc12 + O | nitration of the aromatic ring with nitric acid | -1.149 | -1.092 | 18.5 |
| c1cnc2oncc2c1 + ClCl -> Clc1ccnc2oncc12 + Cl | chlorination of the aromatic ring | -1.243 | -1.224 | 20.7 |
| c1cnc2oncc2c1 + O[N+](=O)[O-] -> O=[N+]([O-])c1cnc2oncc2c1 + O | nitration of the aromatic ring with nitric acid | -1.174 | -1.119 | 18.9 |
| c1cnc2oncc2c1 + ClCl -> Clc1noc2ncccc12 + Cl | chlorination of the aromatic ring | -1.152 | -1.134 | 19.2 |
| c1cnc2onnc2n1 + ClCl -> Clc1cnc2nnoc2n1 + Cl | chlorination of the aromatic ring | -1.243 | -1.225 | 20.7 |
| c1cnc2onnc2n1 + O[N+](=O)[O-] -> O=[N+]([O-])c1cnc2onnc2n1 + O | nitration of the aromatic ring with nitric acid | -1.021 | -0.972 | 16.4 |
| c1cnc2onnc2n1 + ClCl -> Clc1cnc2onnc2n1 + Cl | chlorination of the aromatic ring | -1.209 | -1.189 | 20.1 |
| c1cnc2onnc2n1 + O[N+](=O)[O-] -> O=[N+]([O-])c1cnc2nnoc2n1 + O | nitration of the aromatic ring with nitric acid | -0.991 | -0.940 | 15.9 |